**Proton affinities, calculated (gas phase, 298.15 K, ±0.02 eV)**

**CS(=O)(=O)c1c[nH]c(C2CC2)n1**

{"ion_formed": "CS(=O)(=O)c1c[nH]c(C2CC2)[nH+]1", "atom": "N", "proton_affinity_ev": 9.655}
{"ion_formed": "CS(=O)(=[OH+])c1c[nH]c(C2CC2)n1", "atom": "O", "proton_affinity_ev": 8.926}

**CS(=O)(=O)c1c[nH]c(C=O)n1**

{"ion_formed": "CS(=O)(=O)c1c[nH]c(C=O)[nH+]1", "atom": "N", "proton_affinity_ev": 8.985}
{"ion_formed": "CS(=O)(=[OH+])c1c[nH]c(C=O)n1", "atom": "O", "proton_affinity_ev": 8.509}
{"ion_formed": "CS(=O)(=O)c1c[nH]c(C=[OH+])n1", "atom": "O", "proton_affinity_ev": 8.251}

**CS(=O)(=O)c1c[nH]c(Cc2ccccc2)n1**

{"ion_formed": "CS(=O)(=O)c1c[nH]c(Cc2ccccc2)[nH+]1", "atom": "N", "proton_affinity_ev": 9.747}
{"ion_formed": "CS(=O)(=[OH+])c1c[nH]c(Cc2ccccc2)n1", "atom": "O", "proton_affinity_ev": 8.990}

**CS(=O)(=O)c1c[nH]c(F)n1**

{"ion_formed": "CS(=O)(=O)c1c[nH]c(F)[nH+]1", "atom": "N", "proton_affinity_ev": 8.960}
{"ion_formed": "CS(=O)(=[OH+])c1c[nH]c(F)n1", "atom": "O", "proton_affinity_ev": 8.576}

**CS(=O)(=O)c1c[nH]c(N)n1**

{"ion_formed": "CS(=O)(=O)c1c[nH]c(N)[nH+]1", "atom": "N", "proton_affinity_ev": 9.616}
{"ion_formed": "CS(=O)(=[OH+])c1c[nH]c(N)n1", "atom": "O", "proton_affinity_ev": 8.932}
{"ion_formed": "CS(=O)(=O)c1c[nH]c([NH3+])n1", "atom": "N", "proton_affinity_ev": 8.294}

**CS(=O)(=O)c1c[nH]c(O)n1**

{"ion_formed": "CS(=O)(=O)c1c[nH]c(O)[nH+]1", "atom": "N", "proton_affinity_ev": 9.208}
{"ion_formed": "CS(=O)(=[OH+])c1c[nH]c(O)n1", "atom": "O", "proton_affinity_ev": 8.752}
{"ion_formed": "CS(=O)(=O)c1c[nH]c([OH2+])n1", "atom": "O", "proton_affinity_ev": 6.721}

**CS(=O)(=O)c1c[nH]c(S)n1**

{"ion_formed": "CS(=O)(=O)c1c[nH]c(S)[nH+]1", "atom": "N", "proton_affinity_ev": 9.350}
{"ion_formed": "CS(=O)(=[OH+])c1c[nH]c(S)n1", "atom": "O", "proton_affinity_ev": 8.737}
{"ion_formed": "CS(=O)(=O)c1c[nH]c([SH2+])n1", "atom": "S", "proton_affinity_ev": 7.463}

**CS(=O)(=O)c1c[nH]c([N+](=O)[O-])n1**

{"ion_formed": "CS(=O)(=O)c1c[nH]c([N+](=O)[O-])[nH+]1", "atom": "N", "proton_affinity_ev": 8.681}
{"ion_formed": "CS(=O)(=[OH+])c1c[nH]c([N+](=O)[O-])n1", "atom": "O", "proton_affinity_ev": 8.313}